Conformers (calculated, gas phase, atoms numbered as in the SMILES, hydrogens last, machine-learned potential, ±0.004 eV)

**Cc1cccc(/C=C\c2ccc(Cl)cc2)c1**

conformer,shape,relative energy (eV)
1,C5-C6-C7-C8 142°; C7-C8-C9-C10 142°,0.000
2,C5-C6-C7-C8 -138°; C7-C8-C9-C10 41°,0.001
3,C5-C6-C7-C8 -42°; C7-C8-C9-C10 -38°,0.008

**Cc1cccc(/C=C/c2ccc(F)cc2)c1**

conformer,shape,relative energy (eV)
1,C5-C6-C7-C8 1°; C7-C8-C9-C10 180°,0.000
2,C5-C6-C7-C8 180°; C7-C8-C9-C10 -1°,0.000

**ClC/C=C/c1cccc(-c2ccc(Cl)cc2)c1**

conformer,shape,relative energy (eV)
1,Cl1-C2-C3-C4 -117°; C3-C4-C5-C6 171°; C8-C9-C10-C11 -39°,0.000
2,Cl1-C2-C3-C4 -118°; C3-C4-C5-C6 -15°; C8-C9-C10-C11 -40°,0.004
3,Cl1-C2-C3-C4 -117°; C3-C4-C5-C6 -164°; C8-C9-C10-C11 -38°,0.004
4,Cl1-C2-C3-C4 117°; C3-C4-C5-C6 -14°; C8-C9-C10-C11 141°,0.004
5,Cl1-C2-C3-C4 117°; C3-C4-C5-C6 -10°; C8-C9-C10-C11 -141°,0.005